Computed isomers (gas phase, 298.15 K)

C12H12F3NO (±0.03 eV)

isomer	enthalpy above the lowest of these (eV)
C=C[C@H](N/C=C\Oc1ccccc1)C(F)(F)F	0.685
COC/C=C/C=N/c1ccc(C(F)(F)F)cc1	0.470
C=C[C@H](N/C=C\OC(F)(F)F)c1ccccc1	0.428
C=CO[C@H](/C=C\N)c1ccc(C(F)(F)F)cc1	0.365
COC/N=C/C=C/c1ccc(C(F)(F)F)cc1	0.363
C=CO[C@H](/C=C/c1ccc(N)cc1)C(F)(F)F	0.303
C=C[C@H](N/C=C\c1ccccc1)OC(F)(F)F	0.116
OCC/C=C/C=N/c1ccc(C(F)(F)F)cc1	0.000

C10H14N8O4S2 (±0.015 eV)

isomer	enthalpy above the lowest of these (eV)
CC(=O)NS(=O)(=O)c1nnc2nn(/C(S)=N\OC(C)(C)C)nc2n1	0.302
CC(=O)NS(=O)(=O)c1nnc2nn(/C(S)=N/OC(C)(C)C)nc2n1	0.000